Interaction energies of S[C@@H]1C[N@@]1Br and bromomethane (CBr), S···Br (calculated, isolated molecules, molecules kept rigid in the shapes that they have in contact, zero with the same shapes far apart, machine-learned potential, ±0.004 eV)

| distance (Å) | energy (eV) |
| --- | --- |
| 3.65 | -0.164 |
| 3.85 | -0.228 |
| 4.05 | -0.243 |
| 4.25 | -0.232 |
| 4.45 | -0.209 |
| 4.75 | -0.169 |
| 5.05 | -0.131 |
| 5.55 | -0.084 |
| 6.05 | -0.055 |
| 7.05 | -0.025 |
| 8.05 | -0.013 |
| 10.05 | -0.005 |